## Electron affinities of radicals (computed, gas phase, 298.15 K, ±0.02 eV)

| radical | anion | electron affinity (eV) |
| --- | --- | --- |
| [CH2]S(=O)(=O)CC(=O)OP(=O)(O)O | [CH2-]S(=O)(=O)CC(=O)OP(=O)(O)O | 3.426 |
| CS(=O)(=O)[CH]C(=O)OP(=O)(O)O | CS(=O)(=O)[CH-]C(=O)OP(=O)(O)O | 4.082 |
| CS(=O)(=O)CC(=O)OP([O])(=O)O | CS(=O)(=O)CC(=O)OP(=O)([O-])O | 5.171 |